Computed bond dissociation enthalpies (isolated molecules, 298.15 K, ±1.9 kJ/mol)

C=CC=CC(=O)SC

bond	radicals formed	bond dissociation enthalpy (kJ/mol)
C-S	C=CC=C[C]=O + C[S]	313
C-S	C=CC=CC(=O)[S] + methyl radical ([CH3])	325
C-H	[CH2]SC(=O)C=CC=C + hydrogen atom ([H])	397
C-C	[CH]=CC=C + CS[C]=O	405
C-H	C=[C]C=CC(=O)SC + hydrogen atom ([H])	410
C-H	C=C[C]=CC(=O)SC + hydrogen atom ([H])	429
C-H	[CH]=CC=CC(=O)SC + hydrogen atom ([H])	469
C-H	C=CC=[C]C(=O)SC + hydrogen atom ([H])	471
C-C	vinyl radical ([CH]=C) + [CH]=CC(=O)SC	493

CN=C(CCCO)OC

bond	radicals formed	bond dissociation enthalpy (kJ/mol)
C-O	CN=C([O])CCCO + methyl radical ([CH3])	298
C-N	methyl radical ([CH3]) + COC(=[N])CCCO	332
C-C	[CH2]C(=NC)OC + [CH2]CO	352
C-C	[CH2]CC(=NC)OC + [CH2]O	371
C-H	[CH2]N=C(CCCO)OC + hydrogen atom ([H])	373
C-H	CN=C([CH]CCO)OC + hydrogen atom ([H])	386
C-H	CN=C(CC[CH]O)OC + hydrogen atom ([H])	395
C-C	CN=[C]OC + [CH2]CCO	398
C-O	CN=[C]CCCO + methoxy radical (C[O])	400
C-O	[CH2]CCC(=NC)OC + hydroxyl radical ([OH])	401
C-H	[CH2]OC(CCCO)=NC + hydrogen atom ([H])	415
C-H	CN=C(C[CH]CO)OC + hydrogen atom ([H])	418
O-H	CN=C(CCC[O])OC + hydrogen atom ([H])	443

CN(C)C=CC[N+](=O)[O-]

bond	radicals formed	bond dissociation enthalpy (kJ/mol)
C-N	[CH2]C=CN(C)C + O=[N+][O-]	195
C-N	methyl radical ([CH3]) + C[N]C=CC[N+](=O)[O-]	291
C-H	CN(C)C=C[CH][N+](=O)[O-] + hydrogen atom ([H])	329
C-H	[CH2]N(C)C=CC[N+](=O)[O-] + hydrogen atom ([H])	382
C-N	C[N]C + [CH]=CC[N+](=O)[O-]	411
C-C	[CH]=CN(C)C + [CH2][N+](=O)[O-]	433
C-H	CN(C)[C]=CC[N+](=O)[O-] + hydrogen atom ([H])	445
C-H	CN(C)C=[C]C[N+](=O)[O-] + hydrogen atom ([H])	471

CSCC(C)(C)CN

bond	radicals formed	bond dissociation enthalpy (kJ/mol)
C-S	methyl radical ([CH3]) + CC(C)(CN)C[S]	304
C-S	C[S] + [CH2]C(C)(C)CN	309
C-C	CSC[C](C)C + [CH2]N	330
C-C	[CH2]SC + C[C](C)CN	336
C-C	CSC[C](C)CN + methyl radical ([CH3])	365
C-N	[CH2]C(C)(C)CSC + amino radical ([NH2])	365
C-H	CSCC(C)(C)[CH]N + hydrogen atom ([H])	389
C-H	CS[CH]C(C)(C)CN + hydrogen atom ([H])	389
C-H	[CH2]SCC(C)(C)CN + hydrogen atom ([H])	389
N-H	CSCC(C)(C)C[NH] + hydrogen atom ([H])	417
C-H	[CH2]C(C)(CN)CSC + hydrogen atom ([H])	428

C=CC(=C)S(C)=O

bond	radicals formed	bond dissociation enthalpy (kJ/mol)
C-S	C=CC(=C)[S]=O + methyl radical ([CH3])	219
C-S	C=[C]C=C + C[S]=O	228
C-H	C=[C]C(=C)S(C)=O + hydrogen atom ([H])	423
C-H	[CH2]S(=O)C(=C)C=C + hydrogen atom ([H])	427
C-H	[CH]=CC(=C)S(C)=O + hydrogen atom ([H])	463
C-H	[CH]=C(C=C)S(C)=O + hydrogen atom ([H])	472
C-C	vinyl radical ([CH]=C) + C=[C]S(C)=O	473

O=C1OCC1CCO

bond	radicals formed	bond dissociation enthalpy (kJ/mol)
C-C	[CH2]C1COC1=O + [CH2]O	369
C-C	O=C1[CH]CO1 + [CH2]CO	384
C-H	O=C1OCC1C[CH]O + hydrogen atom ([H])	392
C-H	O=C1OC[C]1CCO + hydrogen atom ([H])	397
C-O	[CH2]CC1COC1=O + hydroxyl radical ([OH])	401
C-H	O=C1OCC1[CH]CO + hydrogen atom ([H])	417
C-H	O=C1O[CH]C1CCO + hydrogen atom ([H])	427
O-H	[O]CCC1COC1=O + hydrogen atom ([H])	445

CSC1CCN=N1

bond	radicals formed	bond dissociation enthalpy (kJ/mol)
C-S	C[S] + [CH]1CCN=N1	248
C-S	methyl radical ([CH3]) + [S]C1CCN=N1	316
C-H	CS[C]1CCN=N1 + hydrogen atom ([H])	326
C-H	CSC1C[CH]N=N1 + hydrogen atom ([H])	359
C-H	[CH2]SC1CCN=N1 + hydrogen atom ([H])	396
C-H	CSC1[CH]CN=N1 + hydrogen atom ([H])	407

C1CC2CNCC12

bond	radicals formed	bond dissociation enthalpy (kJ/mol)
C-H	[CH]1NCC2CCC12 + hydrogen atom ([H])	380
N-H	C1CC2C[N]CC12 + hydrogen atom ([H])	395
C-H	[CH]1CC2CNCC12 + hydrogen atom ([H])	414
C-H	C1CC2CNC[C]12 + hydrogen atom ([H])	432